# Conformers, calculated (gas phase, atoms numbered as in the SMILES, hydrogens last, ±0.1 kcal/mol)

## Nc1cccc(/C=C/CC2CC2)c1

{"conformer": "1", "shape": "H14-N1-C2-C3 158°; C5-C6-C7-C8 -168°; C7-C8-C9-C10 120°; C8-C9-C10-C11 83°", "energy_above_the_lowest_kcal_per_mol": 0.00}
{"conformer": "2", "shape": "H14-N1-C2-C3 -156°; C5-C6-C7-C8 -7°; C7-C8-C9-C10 120°; C8-C9-C10-C11 83°", "energy_above_the_lowest_kcal_per_mol": 0.02}
{"conformer": "3", "shape": "H14-N1-C2-C3 155°; C5-C6-C7-C8 8°; C7-C8-C9-C10 121°; C8-C9-C10-C11 153°", "energy_above_the_lowest_kcal_per_mol": 0.03}
{"conformer": "4", "shape": "H14-N1-C2-C3 156°; C5-C6-C7-C8 15°; C7-C8-C9-C10 4°; C8-C9-C10-C11 -83°", "energy_above_the_lowest_kcal_per_mol": 0.25}
{"conformer": "5", "shape": "H14-N1-C2-C3 -27°; C5-C6-C7-C8 -12°; C7-C8-C9-C10 -118°; C8-C9-C10-C11 80°", "energy_above_the_lowest_kcal_per_mol": 0.38}

## Nc1cccc(/C=C\CC2CC2)c1

{"conformer": "1", "shape": "H14-N1-C2-C3 27°; C5-C6-C7-C8 41°; C7-C8-C9-C10 133°; C8-C9-C10-C11 81°", "energy_above_the_lowest_kcal_per_mol": 0.00}
{"conformer": "2", "shape": "H14-N1-C2-C3 156°; C5-C6-C7-C8 136°; C7-C8-C9-C10 -128°; C8-C9-C10-C11 83°", "energy_above_the_lowest_kcal_per_mol": 0.03}
{"conformer": "3", "shape": "H14-N1-C2-C3 -28°; C5-C6-C7-C8 -42°; C7-C8-C9-C10 110°; C8-C9-C10-C11 83°", "energy_above_the_lowest_kcal_per_mol": 0.04}
{"conformer": "4", "shape": "H14-N1-C2-C3 -157°; C5-C6-C7-C8 41°; C7-C8-C9-C10 133°; C8-C9-C10-C11 -82°", "energy_above_the_lowest_kcal_per_mol": 0.08}
{"conformer": "5", "shape": "H14-N1-C2-C3 28°; C5-C6-C7-C8 40°; C7-C8-C9-C10 135°; C8-C9-C10-C11 -84°", "energy_above_the_lowest_kcal_per_mol": 0.09}

## Nc1cccc(/C=C\CCO)c1

{"conformer": "1", "shape": "H13-N1-C2-C3 156°; C5-C6-C7-C8 -137°; C7-C8-C9-C10 117°; C8-C9-C10-O11 -66°; C9-C10-O11-H24 47°", "energy_above_the_lowest_kcal_per_mol": 0.00}
{"conformer": "2", "shape": "H13-N1-C2-C3 157°; C5-C6-C7-C8 43°; C7-C8-C9-C10 119°; C8-C9-C10-O11 -66°; C9-C10-O11-H24 46°", "energy_above_the_lowest_kcal_per_mol": 0.08}
{"conformer": "3", "shape": "H13-N1-C2-C3 -25°; C5-C6-C7-C8 144°; C7-C8-C9-C10 106°; C8-C9-C10-O11 -179°; C9-C10-O11-H24 -174°", "energy_above_the_lowest_kcal_per_mol": 0.56}
{"conformer": "4", "shape": "H13-N1-C2-C3 28°; C5-C6-C7-C8 -44°; C7-C8-C9-C10 118°; C8-C9-C10-O11 -68°; C9-C10-O11-H24 176°", "energy_above_the_lowest_kcal_per_mol": 0.72}
{"conformer": "5", "shape": "H13-N1-C2-C3 27°; C5-C6-C7-C8 95°; C7-C8-C9-C10 109°; C8-C9-C10-O11 -64°; C9-C10-O11-H24 -52°", "energy_above_the_lowest_kcal_per_mol": 1.25}

## Nc1cccc(/C=C/CCc2ccccc2)c1

{"conformer": "1", "shape": "H18-N1-C2-C3 -157°; C5-C6-C7-C8 -165°; C7-C8-C9-C10 115°; C8-C9-C10-C11 59°; C9-C10-C11-C12 77°", "energy_above_the_lowest_kcal_per_mol": 0.00}
{"conformer": "2", "shape": "H18-N1-C2-C3 -27°; C5-C6-C7-C8 19°; C7-C8-C9-C10 -101°; C8-C9-C10-C11 65°; C9-C10-C11-C12 -95°", "energy_above_the_lowest_kcal_per_mol": 0.07}
{"conformer": "3", "shape": "H18-N1-C2-C3 27°; C5-C6-C7-C8 15°; C7-C8-C9-C10 115°; C8-C9-C10-C11 60°; C9-C10-C11-C12 79°", "energy_above_the_lowest_kcal_per_mol": 0.11}
{"conformer": "4", "shape": "H18-N1-C2-C3 28°; C5-C6-C7-C8 -6°; C7-C8-C9-C10 -108°; C8-C9-C10-C11 67°; C9-C10-C11-C12 84°", "energy_above_the_lowest_kcal_per_mol": 0.19}
{"conformer": "5", "shape": "H18-N1-C2-C3 27°; C5-C6-C7-C8 174°; C7-C8-C9-C10 117°; C8-C9-C10-C11 -179°; C9-C10-C11-C12 92°", "energy_above_the_lowest_kcal_per_mol": 0.38}